Isomers of C9H7F3O, computed (gas phase, 298.15 K, ±0.2 kcal/mol)

{"isomer": "FC(F)(F)[C@H]1O[C@@H]1c1ccccc1", "relative_enthalpy_kcal_per_mol": 0.0}
{"isomer": "FC(F)(F)[C@H]1O[C@H]1c1ccccc1", "relative_enthalpy_kcal_per_mol": 2.9}